# Electron affinities of radicals (calculated, gas phase, 298.15 K, from a machine-learned potential, ±2 kJ/mol)

{"radical": "CC(C)(C)N[CH]C(=O)O", "anion": "CC(C)(C)N[CH-]C(=O)O", "electron_affinity_kj_per_mol": 113}
{"radical": "C#CN1CC[C](C#N)C1", "anion": "C#CN1CC[C-](C#N)C1", "electron_affinity_kj_per_mol": 159}
{"radical": "[C]#CN1CCC(C#N)C1", "anion": "[C-]#CN1CCC(C#N)C1", "electron_affinity_kj_per_mol": 226}